## Tautomeric equilibria (computed, gas phase, 298.15 K, ±1.4 to 3 kJ/mol)

tautomer A: tautomer B; ΔH (A to B) (kJ/mol); ΔG (A to B) (kJ/mol)
- CC(O)=CC=C1CC1: CC(=O)C=CC1CC1; -74.3; -73.2
- CC(=O)CC=C1CC1: CC(=O)C=CC1CC1; -50.3; -47.7
- C=C(O)C=CC1CC1: CC(=O)C=CC1CC1; -44.9; -46.8
- C=C(O)CC=C1CC1: CC(=O)C=CC1CC1; -98.1; -98.5
- C=C(O)N=C(N)C(O)OCc1ccccc1: CC(=O)NC(N)C(=O)OCc1ccccc1; -130.7; -137.9
- C=C(O)NC(=N)C(O)OCc1ccccc1: CC(=O)NC(N)C(=O)OCc1ccccc1; -133.4; -138.2
- CC(=O)NC(=N)C(O)OCc1ccccc1: CC(=O)NC(N)C(=O)OCc1ccccc1; -42.2; -46.9
- CC(=O)N=C(N)C(O)OCc1ccccc1: CC(=O)NC(N)C(=O)OCc1ccccc1; -42.2; -45.5
- CN(C)CC(O)=CC#N: CN(C)CC(=O)CC#N; -4.7; -8.0
- CN(C)C=C(O)CC#N: CN(C)CC(=O)CC#N; -21.0; -21.8
- [O-][N+](O)=COC(O)=NCc1ccccc1: O=C(NCc1ccccc1)OC[N+](=O)[O-]; -158.3; -155.9
- O=C(NCc1ccccc1)OC=[N+]([O-])O: O=C(NCc1ccccc1)OC[N+](=O)[O-]; -72.8; -71.3
- O=[N+]([O-])COC(O)=NCc1ccccc1: O=C(NCc1ccccc1)OC[N+](=O)[O-]; -86.0; -87.4
- N#CC1N=NCC1=S: N#Cc1[nH]ncc1S; -142.0; -143.3
- N#CC1=NNCC1=S: N#Cc1[nH]ncc1S; -86.3; -88.7
- N#CC1=C(S)CN=N1: N#Cc1[nH]ncc1S; -91.4; -93.3
- N#Cc1n[nH]cc1S: N#Cc1[nH]ncc1S; 3.6; 4.2
- C=C(O)Oc1ccc2ccc(S(C)(=O)=O)nc2c1: CC(=O)Oc1ccc2ccc(S(C)(=O)=O)nc2c1; -104.2; -106.3
- OC(=CBr)OCS: O=C(CBr)OCS; -102.1; -102.0
- OC=CSC=C(O)O: O=CCSCC(=O)O; -116.9; -115.3
- O=CCSC=C(O)O: O=CCSCC(=O)O; -70.0; -73.1
- O=C(O)CSC=CO: O=CCSCC(=O)O; -18.5; -19.0
- CC#CCC(=O)CC1CC1: CC#CCC(O)=CC1CC1; 35.3; 36.0
- CC#CC=C(O)CC1CC1: CC#CCC(O)=CC1CC1; 24.0; 24.1
- CP(C)N=C(N)O: CP(C)NC(N)=O; -55.0; -56.3
- CP(C)NC(=N)O: CP(C)NC(N)=O; -64.0; -64.3
- N=c1ccc(=O)[nH][nH]1: Nc1ccc(O)nn1; -59.9; -58.7
- Nc1ccc(=O)[nH]n1: Nc1ccc(O)nn1; 20.1; 20.6
- N=c1ccc(O)n[nH]1: Nc1ccc(O)nn1; -39.8; -38.8